Computed geometry (isolated molecules, Å, at the energy minimum)

22
C7H12N2O
H -0.28 0.05 2.97
H -1.96 -0.36 2.60
C 1.99 0.21 -1.40
H 1.22 2.62 -1.63
H -2.18 -2.37 1.37
H -0.01 3.35 -0.58
N -0.32 -0.25 -1.71
C -1.01 -0.05 2.17
C 0.26 2.46 -1.14
H -0.50 2.25 -1.89
H 1.20 -1.74 0.11
N 3.03 0.24 -1.90
H -1.12 0.93 1.71
C -1.23 -2.17 0.89
H 0.09 -0.85 -2.42
H 1.50 -0.37 1.18
H -1.08 -0.73 -1.26
H -0.85 -2.91 0.19
C 0.78 -0.80 0.48
C -0.53 -1.06 1.17
O 0.35 1.41 -0.19
C 0.66 0.15 -0.72

Structure: C=C(C)C[C@](N)(C#N)OC

40
C13H22N4O
H -1.34 -1.20 1.08
C 0.94 -2.67 1.21
C 0.72 2.76 0.99
H 0.45 -0.00 -2.09
H 1.99 -1.08 2.31
N -0.11 4.24 -0.21
H 0.61 2.27 3.04
H -1.00 -2.65 -2.58
C 0.74 -2.60 -1.31
H 1.99 1.56 2.18
C -2.63 1.14 0.14
H -2.23 -1.03 -1.11
N 0.08 0.62 1.91
C -0.09 -2.06 -2.47
H -0.72 4.98 -0.49
H -2.33 0.89 1.16
C 0.90 3.67 -0.89
O -1.58 0.89 -0.78
H 2.50 -1.27 0.65
H 0.36 -2.86 2.12
N -0.24 3.67 1.01
C -1.29 -0.48 -0.94
H -1.02 -0.18 -3.03
C -0.60 -1.10 0.28
H -0.80 -3.26 0.03
C 0.92 1.79 2.11
H 0.97 0.37 0.07
C -0.45 -0.61 -2.20
C -0.01 -2.50 0.02
H 1.67 -2.03 -1.25
H 0.02 0.10 2.78
C 1.63 -1.30 1.31
H 1.19 3.97 -1.88
H 1.02 -3.64 -1.48
C 0.56 -0.27 0.85
H 0.47 -2.15 -3.40
H -2.84 2.21 0.09
N 1.46 2.73 -0.16
H 1.64 -3.49 1.08
H -3.53 0.58 -0.14

Structure: CO[C@H]1CCC[C@H]2CC[C@H](NCc3nc[nH]n3)[C@H]21

40
C13H22N4O
H 1.78 -0.41 -0.99
C 1.41 -1.39 0.90
H 2.27 -0.76 2.77
C 0.28 0.05 2.59
C -2.56 -1.20 -2.13
H 1.56 1.93 0.02
H 3.86 0.24 -1.53
N -3.64 -2.86 -2.76
H 0.99 -1.96 2.93
H -2.03 0.84 -2.31
O 3.19 0.08 0.42
H -0.69 -0.27 2.21
H -4.42 -3.48 -2.88
C 0.72 1.32 1.87
H 0.44 -1.74 0.54
H 0.07 3.36 1.58
C 3.88 0.78 -0.59
H 4.91 0.88 -0.26
H 0.15 0.27 3.66
C -0.40 1.20 -0.33
C -0.37 2.39 1.82
H 1.62 1.69 2.35
C 1.29 -1.07 2.38
H -1.86 2.75 0.25
N -3.78 -1.71 -2.07
H 2.14 -2.17 0.72
C -2.19 0.10 -1.51
N -0.98 -0.08 -0.71
H -3.01 0.45 -0.89
N -1.66 -1.96 -2.82
H 3.48 1.79 -0.76
C -1.30 1.93 0.69
H -0.27 1.83 -1.22
H -0.33 -0.60 -1.28
C 0.98 1.08 0.38
C 1.82 -0.17 0.09
H -2.03 1.21 1.07
H -2.04 -3.84 -3.78
C -2.38 -2.99 -3.20
H -0.90 2.50 2.77

Structure: CO[C@H]1CCC[C@@H]2CC[C@H](NCc3nc[nH]n3)[C@@H]21